Effects of one substituent, calculated (isolated molecules, 298.15 K, from a machine-learned potential, ±2 kJ/mol)

Bond dissociation enthalpy:

substituent	molecule	product	bond dissociation enthalpy (kJ/mol)
H	Fc1ccncn1	Fc1[c]cncn1 + [H]	486.1
dimethylphosphino	CP(C)c1nccc(F)n1	CP(C)c1nc[c]c(F)n1 + [H]	486.5
tert-butyl	CC(C)(C)c1nccc(F)n1	CC(C)(C)c1nc[c]c(F)n1 + [H]	487.5
benzyl	Fc1ccnc(Cc2ccccc2)n1	Fc1[c]cnc(Cc2ccccc2)n1 + [H]	487.8
methoxycarbonyl	COC(=O)c1nccc(F)n1	COC(=O)c1nc[c]c(F)n1 + [H]	487.9
formyl	O=Cc1nccc(F)n1	O=Cc1nc[c]c(F)n1 + [H]	488.1
vinyl	C=Cc1nccc(F)n1	C=Cc1nc[c]c(F)n1 + [H]	488.3
ethynyl	C#Cc1nccc(F)n1	C#Cc1nc[c]c(F)n1 + [H]	488.4
phenyl	Fc1ccnc(-c2ccccc2)n1	Fc1[c]cnc(-c2ccccc2)n1 + [H]	488.8
2-furyl	Fc1ccnc(-c2ccco2)n1	Fc1[c]cnc(-c2ccco2)n1 + [H]	488.8
methylsulfinyl	CS(=O)c1nccc(F)n1	CS(=O)c1nc[c]c(F)n1 + [H]	489.2
methylsulfonyl	CS(=O)(=O)c1nccc(F)n1	CS(=O)(=O)c1nc[c]c(F)n1 + [H]	489.5
trifluoromethyl	Fc1ccnc(C(F)(F)F)n1	Fc1[c]cnc(C(F)(F)F)n1 + [H]	489.8
methylthio	CSc1nccc(F)n1	CSc1nc[c]c(F)n1 + [H]	490.1
bromo	Fc1ccnc(Br)n1	Fc1[c]cnc(Br)n1 + [H]	490.5
acetoxy	CC(=O)Oc1nccc(F)n1	CC(=O)Oc1nc[c]c(F)n1 + [H]	491.9
nitro	O=[N+]([O-])c1nccc(F)n1	O=[N+]([O-])c1nc[c]c(F)n1 + [H]	492.5
dimethylamino	CN(C)c1nccc(F)n1	CN(C)c1nc[c]c(F)n1 + [H]	492.8
amino	Nc1nccc(F)n1	Nc1nc[c]c(F)n1 + [H]	493.0
fluoro	Fc1ccnc(F)n1	Fc1[c]cnc(F)n1 + [H]	494.2

substituent	molecule	product	bond dissociation enthalpy (kJ/mol)
isopropyl	CC(C)N1CCOC(C(N)=O)C1	CC(C)N1[CH]C(C(N)=O)OCC1 + [H]	384.6
tert-butyl	CC(C)(C)N1CCOC(C(N)=O)C1	CC(C)(C)N1[CH]C(C(N)=O)OCC1 + [H]	385.7
aminomethyl	NCN1CCOC(C(N)=O)C1	NCN1[CH]C(C(N)=O)OCC1 + [H]	388.9
H	NC(=O)C1CNCCO1	NC(=O)C1[CH]NCCO1 + [H]	389.5
ethyl	CCN1CCOC(C(N)=O)C1	CCN1[CH]C(C(N)=O)OCC1 + [H]	390.1
benzyl	NC(=O)C1CN(Cc2ccccc2)CCO1	NC(=O)C1[CH]N(Cc2ccccc2)CCO1 + [H]	390.5
hydroxymethyl	NC(=O)C1CN(CO)CCO1	NC(=O)C1[CH]N(CO)CCO1 + [H]	391.5
cyclopropyl	NC(=O)C1CN(C2CC2)CCO1	NC(=O)C1[CH]N(C2CC2)CCO1 + [H]	391.9
carbamoyl	NC(=O)C1CN(C(N)=O)CCO1	NC(=O)C1[CH]N(C(N)=O)CCO1 + [H]	394.4
ethynyl	C#CN1CCOC(C(N)=O)C1	C#CN1[CH]C(C(N)=O)OCC1 + [H]	396.4
acetamido	CC(=O)NN1CCOC(C(N)=O)C1	CC(=O)NN1[CH]C(C(N)=O)OCC1 + [H]	397.2
mercapto	NC(=O)C1CN(S)CCO1	NC(=O)C1[CH]N(S)CCO1 + [H]	397.3
nitro	NC(=O)C1CN([N+](=O)[O-])CCO1	NC(=O)C1[CH]N([N+](=O)[O-])CCO1 + [H]	397.3
methoxycarbonyl	COC(=O)N1CCOC(C(N)=O)C1	COC(=O)N1[CH]C(C(N)=O)OCC1 + [H]	399.7
methylsulfonyl	CS(=O)(=O)N1CCOC(C(N)=O)C1	CS(=O)(=O)N1[CH]C(C(N)=O)OCC1 + [H]	400.4
formyl	NC(=O)C1CN(C=O)CCO1	NC(=O)C1[CH]N(C=O)CCO1 + [H]	401.9
cyano	N#CN1CCOC(C(N)=O)C1	N#CN1[CH]C(C(N)=O)OCC1 + [H]	402.3
methoxy	CON1CCOC(C(N)=O)C1	CON1[CH]C(C(N)=O)OCC1 + [H]	403.7
trifluoromethyl	NC(=O)C1CN(C(F)(F)F)CCO1	NC(=O)C1[CH]N(C(F)(F)F)CCO1 + [H]	404.0
hydroxy	NC(=O)C1CN(O)CCO1	NC(=O)C1[CH]N(O)CCO1 + [H]	404.2

Deprotonation enthalpy:

substituent	molecule	product	deprotonation enthalpy (kJ/mol)
nitro	C#Cc1cccc2cc([N+](=O)[O-])[nH]c12	C#Cc1cccc2cc([N+](=O)[O-])[n-]c12	1385.3
methylsulfonyl	C#Cc1cccc2cc(S(C)(=O)=O)[nH]c12	C#Cc1cccc2cc(S(C)(=O)=O)[n-]c12	1387.5
acetoxy	C#Cc1cccc2cc(OC(C)=O)[nH]c12	C#Cc1cccc2cc(OC(C)=O)[n-]c12	1407.1
fluoro	C#Cc1cccc2cc(F)[nH]c12	C#Cc1cccc2cc(F)[n-]c12	1408.8
bromo	C#Cc1cccc2cc(Br)[nH]c12	C#Cc1cccc2cc(Br)[n-]c12	1410.6
chloro	C#Cc1cccc2cc(Cl)[nH]c12	C#Cc1cccc2cc(Cl)[n-]c12	1412.6
acetamido	C#Cc1cccc2cc(NC(C)=O)[nH]c12	C#Cc1cccc2cc(NC(C)=O)[n-]c12	1418.5
hydroxy	C#Cc1cccc2cc(O)[nH]c12	C#Cc1cccc2cc(O)[n-]c12	1420.5
acetyl	C#Cc1cccc2cc(C(C)=O)[nH]c12	C#Cc1cccc2cc(C(C)=O)[n-]c12	1422.1
mercapto	C#Cc1cccc2cc(S)[nH]c12	C#Cc1cccc2cc(S)[n-]c12	1426.3
phenyl	C#Cc1cccc2cc(-c3ccccc3)[nH]c12	C#Cc1cccc2cc(-c3ccccc3)[n-]c12	1428.1
methylthio	C#Cc1cccc2cc(SC)[nH]c12	C#Cc1cccc2cc(SC)[n-]c12	1429.0
benzyl	C#Cc1cccc2cc(Cc3ccccc3)[nH]c12	C#Cc1cccc2cc(Cc3ccccc3)[n-]c12	1441.6
vinyl	C#Cc1cccc2cc(C=C)[nH]c12	C#Cc1cccc2cc(C=C)[n-]c12	1441.9
aminomethyl	C#Cc1cccc2cc(CN)[nH]c12	C#Cc1cccc2cc(CN)[n-]c12	1443.6
tert-butyl	C#Cc1cccc2cc(C(C)(C)C)[nH]c12	C#Cc1cccc2cc(C(C)(C)C)[n-]c12	1445.8
isopropyl	C#Cc1cccc2cc(C(C)C)[nH]c12	C#Cc1cccc2cc(C(C)C)[n-]c12	1448.1
cyclopropyl	C#Cc1cccc2cc(C3CC3)[nH]c12	C#Cc1cccc2cc(C3CC3)[n-]c12	1450.8
ethyl	C#Cc1cccc2cc(CC)[nH]c12	C#Cc1cccc2cc(CC)[n-]c12	1451.6
methyl	C#Cc1cccc2cc(C)[nH]c12	C#Cc1cccc2cc(C)[n-]c12	1455.4